Bond dissociation enthalpy by substituent, calculated (gas phase, 298.15 K, from a machine-learned potential, ±0.03 eV)

substituent: molecule, product, bond dissociation enthalpy (eV)
H: CS(=O)(=O)CC(=O)Nc1ccccc1, CS(=O)(=O)CC(=O)Nc1[c]cccc1 + [H], 4.920
methylsulfonyl: CS(=O)(=O)CC(=O)Nc1cccc(S(C)(=O)=O)c1, CS(=O)(=O)CC(=O)Nc1[c]ccc(S(C)(=O)=O)c1 + [H], 4.923
trifluoromethyl: CS(=O)(=O)CC(=O)Nc1cccc(C(F)(F)F)c1, CS(=O)(=O)CC(=O)Nc1[c]ccc(C(F)(F)F)c1 + [H], 4.931
nitro: CS(=O)(=O)CC(=O)Nc1cccc([N+](=O)[O-])c1, CS(=O)(=O)CC(=O)Nc1[c]ccc([N+](=O)[O-])c1 + [H], 4.934
ethyl: CCc1cccc(NC(=O)CS(C)(=O)=O)c1, CCc1cc[c]c(NC(=O)CS(C)(=O)=O)c1 + [H], 4.941
methyl: Cc1cccc(NC(=O)CS(C)(=O)=O)c1, Cc1cc[c]c(NC(=O)CS(C)(=O)=O)c1 + [H], 4.943
bromo: CS(=O)(=O)CC(=O)Nc1cccc(Br)c1, CS(=O)(=O)CC(=O)Nc1[c]ccc(Br)c1 + [H], 4.946
acetoxy: CC(=O)Oc1cccc(NC(=O)CS(C)(=O)=O)c1, CC(=O)Oc1cc[c]c(NC(=O)CS(C)(=O)=O)c1 + [H], 4.960
chloro: CS(=O)(=O)CC(=O)Nc1cccc(Cl)c1, CS(=O)(=O)CC(=O)Nc1[c]ccc(Cl)c1 + [H], 4.961
mercapto: CS(=O)(=O)CC(=O)Nc1cccc(S)c1, CS(=O)(=O)CC(=O)Nc1[c]ccc(S)c1 + [H], 4.963
hydroxy: CS(=O)(=O)CC(=O)Nc1cccc(O)c1, CS(=O)(=O)CC(=O)Nc1[c]ccc(O)c1 + [H], 4.977
amino: CS(=O)(=O)CC(=O)Nc1cccc(N)c1, CS(=O)(=O)CC(=O)Nc1[c]ccc(N)c1 + [H], 4.977